Calculated electron affinities of radicals (isolated molecules, 298.15 K, ±2 kJ/mol)

radical	anion	electron affinity (kJ/mol)
C1=CC2=C([N]1)OCCC2	c1cc2c([n-]1)OCCC2	167.9